Conformers, computed (gas phase, atoms numbered as in the SMILES, hydrogens last, ±0.1 kcal/mol):

**C1CN[C@@]23OCC[C@@H]2CC[C@@H]3C1**

conformer: shape | relative energy (kcal/mol)
1: O5 on C4 axial; C8 on C4 equatorial; C10 on C11 equatorial | 0.00
2: O5 on C4 axial; C8 on C4 equatorial; C10 on C11 equatorial | 2.53
3: differs in other angles | 4.46
4: differs in other angles | 7.41

**C1CN[C@@]23OCC[C@@H]2CC[C@H]3C1**

1: O5 on C4 axial; C8 on C4 equatorial; C10 on C11 axial | 0.00
2: differs in other angles | 1.52
3: differs in other angles | 2.85
4: differs in other angles | 3.11